**Calculated geometry and vibrations of CCO[C@@H]1CC[C@H](CN)C[C@H]1C(F)(F)F, C10H18F3NO (gas phase, Å, at the energy minimum)**

33
CCO[C@@H]1CC[C@H](CN)C[C@H]1C(F)(F)F
H -1.286 0.872 0.533
C -0.302 1.149 0.149
H -0.611 -1.586 0.274
H -0.793 -1.894 4.195
C 0.707 1.291 1.296
H 0.709 -2.007 -0.796
H 1.654 1.641 0.878
C -1.369 -0.647 -4.075
H 1.770 0.142 2.737
H 0.254 -1.484 -2.937
O -0.794 -0.063 -1.854
H -1.874 0.309 -4.197
H -0.979 -0.965 -5.041
H 0.364 2.056 1.991
N 0.034 -1.578 3.707
C 0.364 -1.252 -0.089
H 0.713 -1.335 4.417
F -1.558 2.523 -1.339
H 1.122 0.390 -1.254
C 1.357 -1.121 1.060
C -0.494 2.488 -0.539
H -0.581 0.464 3.462
C 0.165 0.067 -0.823
H -2.096 -1.381 -3.734
C -0.245 -0.519 -3.077
H -1.110 -0.678 2.239
H 2.342 -0.876 0.654
H 0.507 0.198 -3.426
C 0.943 -0.024 2.039
C -0.270 -0.413 2.881
F 0.575 2.825 -1.281
H 1.446 -2.068 1.590
F -0.664 3.475 0.359

Frequencies (harmonic, cm-1): 34, 46, 52, 65, 84, 95, 156, 186, 215, 236, 250, 254, 278, 296, 313, 348, 383, 418, 448, 475, 503, 550, 573, 586, 637, 712, 791, 814, 824, 859, 869, 901, 918, 941, 979, 992, 1018, 1064, 1076, 1093, 1106, 1119, 1129, 1150, 1156, 1159, 1183, 1190, 1206, 1220, 1254, 1284, 1291, 1303, 1311, 1329, 1342, 1353, 1375, 1379, 1385, 1390, 1402, 1411, 1427, 1438, 1449, 1489, 1492, 1499, 1505, 1509, 1524, 1533, 1660, 2978, 2984, 2993, 3011, 3027, 3030, 3040, 3045, 3050, 3064, 3078, 3092, 3101, 3106, 3131, 3137, 3503, 3590
Zero-point energy: 743 kJ/mol
Entropy at 298.15 K (vibrations below 60 cm^-1 counted as 60): 528.7 J/(mol K)
Rotational constants (GHz): 0.726, 0.428, 0.309